# Geometry (computed, gas phase, Å, at the energy minimum)

## C#Cn1nncc1Cl, C4H2ClN3

10
C4H2ClN3
C -1.7738 -1.6920 -1.1675
C -0.9731 -0.8780 -0.7965
N -0.0757 0.0303 -0.3565
N 0.4633 0.9787 -1.1853
N 1.2700 1.6897 -0.4712
C 1.2821 1.2380 0.8159
C 0.4266 0.1788 0.9019
Cl -0.0249 -0.8245 2.1829
H -2.4800 -2.4089 -1.5046
H 1.8855 1.6879 1.5809

Rotational constants (GHz): 2.178, 2.077, 1.063

## C=C[C@@H](O)C(F)F, C4H6F2O

13
C4H6F2O
C -0.0367 1.4596 1.4816
C -0.6325 0.7922 0.4975
C 0.1095 0.0625 -0.5770
O 1.4973 0.1973 -0.3806
C -0.2499 -1.4114 -0.5639
F 0.4336 -2.0394 -1.5629
F -1.5702 -1.5714 -0.8219
H 1.0395 1.5120 1.5459
H -0.6213 1.9707 2.2317
H -1.7115 0.7448 0.4293
H -0.1939 0.4469 -1.5584
H 1.9416 -0.2610 -1.0974
H -0.0053 -1.9029 0.3761

Rotational constants (GHz): 4.462, 1.926, 1.428

## CC(C)(B(O)O)c1csnn1, C5H9BN2O2S

20
C5H9BN2O2S
C 0.9629 -1.1470 0.8854
C -0.0382 -0.3790 -0.0081
C -0.2324 -1.1517 -1.3112
B -1.3990 -0.2808 0.8274
O -2.3471 -1.2319 0.5956
O -1.6209 0.6488 1.7889
C 0.5281 0.9858 -0.2807
C 0.9871 1.4972 -1.4694
S 1.5404 3.0649 -1.1965
N 1.1618 3.0203 0.4301
N 0.6482 1.8826 0.7508
H 0.5675 -2.1331 1.1293
H 1.1597 -0.6123 1.8134
H 1.9094 -1.2786 0.3577
H -0.6603 -2.1293 -1.1018
H -0.9103 -0.6337 -1.9899
H 0.7224 -1.3004 -1.8205
H -3.0987 -1.1222 1.1830
H -0.8893 1.2794 1.8499
H 1.0087 1.0209 -2.4335

Rotational constants (GHz): 1.838, 0.647, 0.567